## Conformers of NS(=O)(=O)[C@@H]1CC[C@H](Cc2cccc(/C=C/c3cnnnc3)c2)O1, calculated (gas phase, atoms numbered as in the SMILES, hydrogens last, machine-learned potential, ±0.004 eV)

conformer  shape                                                                                              relative energy (eV)
1          H25-N1-S2-O3 -17°; N1-S2-C5-C6 51°; C7-C8-C9-C10 -57°; C8-C9-C10-C11 100°; C13-C14-C15-C16 -156°   0.000
2          H25-N1-S2-O3 -124°; N1-S2-C5-C6 170°; C7-C8-C9-C10 -62°; C8-C9-C10-C11 94°; C13-C14-C15-C16 -178°  0.088
3          H25-N1-S2-O3 -43°; N1-S2-C5-C6 163°; C7-C8-C9-C10 -174°; C8-C9-C10-C11 106°; C13-C14-C15-C16 7°    0.116
4          H25-N1-S2-O3 56°; N1-S2-C5-C6 171°; C7-C8-C9-C10 62°; C8-C9-C10-C11 79°; C13-C14-C15-C16 177°      0.117
5          H25-N1-S2-O3 -119°; N1-S2-C5-C6 178°; C7-C8-C9-C10 63°; C8-C9-C10-C11 77°; C13-C14-C15-C16 -14°    0.150